**Conformers, computed (isolated molecules, atoms numbered as in the SMILES, hydrogens last, from a machine-learned potential, ±0.004 eV)**

NS(=O)(=O)[C@H]1CS[C@H]2CSC[C@@](F)(CCO)[C@@H]2C1:

conformer	shape	ΔE (eV)
1	H19-N1-S2-O3 113°; N1-S2-C5-C6 170°; C11-C12-C14-C15 -160°; C12-C14-C15-O16 -96°; C14-C15-O16-H33 -14°; hydrogen bond N1-H···O16 1.99 Å; hydrogen bond O16-H···O3 2.02 Å	0.000
2	H19-N1-S2-O3 125°; N1-S2-C5-C6 57°; C11-C12-C14-C15 69°; C12-C14-C15-O16 -69°; C14-C15-O16-H33 84°	0.062
3	H19-N1-S2-O3 -135°; N1-S2-C5-C6 64°; C11-C12-C14-C15 80°; C12-C14-C15-O16 -60°; C14-C15-O16-H33 -176°	0.085
4	H19-N1-S2-O3 130°; N1-S2-C5-C6 176°; C11-C12-C14-C15 -72°; C12-C14-C15-O16 -77°; C14-C15-O16-H33 60°	0.099
5	H19-N1-S2-O3 124°; N1-S2-C5-C6 64°; C11-C12-C14-C15 -53°; C12-C14-C15-O16 83°; C14-C15-O16-H33 177°	0.107

NS(=O)(=O)[C@H]1CSC[C@H]1C(=O)Nc1conn1:

conformer	shape	ΔE (eV)
1	H18-N1-S2-O3 -28°; N1-S2-C5-C6 -170°; C8-C9-C10-O11 -143°; C9-C10-N12-C13 176°; C10-N12-C13-C14 1°; hydrogen bond N1-H···O11 2.19 Å	0.000
2	H18-N1-S2-O3 -114°; N1-S2-C5-C6 -63°; C8-C9-C10-O11 -145°; C9-C10-N12-C13 177°; C10-N12-C13-C14 6°	0.044
3	H18-N1-S2-O3 28°; N1-S2-C5-C6 -63°; C8-C9-C10-O11 40°; C9-C10-N12-C13 -176°; C10-N12-C13-C14 -4°; hydrogen bond N1-H···O11 2.08 Å	0.108
4	H18-N1-S2-O3 -132°; N1-S2-C5-C6 61°; C8-C9-C10-O11 -137°; C9-C10-N12-C13 177°; C10-N12-C13-C14 -1°	0.163

NS(=O)(=O)[C@H]1CSC[C@@H]1C(=O)Nc1conn1:

conformer	shape	ΔE (eV)
1	H18-N1-S2-O3 7°; N1-S2-C5-C6 162°; C8-C9-C10-O11 -36°; C9-C10-N12-C13 171°; C10-N12-C13-C14 14°	0.000
2	H18-N1-S2-O3 -5°; N1-S2-C5-C6 -57°; C8-C9-C10-O11 -9°; C9-C10-N12-C13 180°; C10-N12-C13-C14 0°; hydrogen bond N12-H···O3 1.93 Å	0.019
3	H18-N1-S2-O3 -136°; N1-S2-C5-C6 67°; C8-C9-C10-O11 152°; C9-C10-N12-C13 -177°; C10-N12-C13-C14 -3°	0.081
4	H18-N1-S2-O3 -136°; N1-S2-C5-C6 65°; C8-C9-C10-O11 -120°; C9-C10-N12-C13 -180°; C10-N12-C13-C14 0°	0.090
5	H18-N1-S2-O3 -14°; N1-S2-C5-C6 -59°; C8-C9-C10-O11 148°; C9-C10-N12-C13 -178°; C10-N12-C13-C14 -2°	0.125

NS(=O)(=O)[C@H]1CSC[C@H]1CNO:

conformer	shape	ΔE (eV)
1	H13-N1-S2-O3 98°; N1-S2-C5-C6 -173°; C8-C9-C10-N11 -161°; C9-C10-N11-O12 -147°; C10-N11-O12-H24 89°; hydrogen bond O12-H···O3 2.03 Å	0.000
2	H13-N1-S2-O3 -37°; N1-S2-C5-C6 -79°; C8-C9-C10-N11 -179°; C9-C10-N11-O12 46°; C10-N11-O12-H24 126°; hydrogen bond N11-H···O3 2.19 Å	0.027
3	H13-N1-S2-O3 -133°; N1-S2-C5-C6 67°; C8-C9-C10-N11 -59°; C9-C10-N11-O12 -76°; C10-N11-O12-H24 130°	0.062
4	H13-N1-S2-O3 -157°; N1-S2-C5-C6 -46°; C8-C9-C10-N11 70°; C9-C10-N11-O12 -80°; C10-N11-O12-H24 95°	0.074

NS(=O)(=O)[C@H]1CSC[C@@H]1CNO:

conformer	shape	ΔE (eV)
1	H13-N1-S2-O3 172°; N1-S2-C5-C6 159°; C8-C9-C10-N11 174°; C9-C10-N11-O12 -65°; C10-N11-O12-H24 102°; hydrogen bond O12-H···O3 1.98 Å	0.000
2	H13-N1-S2-O3 9°; N1-S2-C5-C6 174°; C8-C9-C10-N11 -173°; C9-C10-N11-O12 -72°; C10-N11-O12-H24 104°	0.089
3	H13-N1-S2-O3 -171°; N1-S2-C5-C6 -78°; C8-C9-C10-N11 167°; C9-C10-N11-O12 -46°; C10-N11-O12-H24 -130°; hydrogen bond N1-H···O12 2.00 Å; hydrogen bond N11-H···O3 1.98 Å	0.092
4	H13-N1-S2-O3 -5°; N1-S2-C5-C6 60°; C8-C9-C10-N11 -67°; C9-C10-N11-O12 87°; C10-N11-O12-H24 -101°	0.166
5	H13-N1-S2-O3 -128°; N1-S2-C5-C6 53°; C8-C9-C10-N11 -72°; C9-C10-N11-O12 168°; C10-N11-O12-H24 -126°; hydrogen bond N11-H···O4 2.29 Å	0.189

NS(=O)(=O)[C@H]1CSC[C@H]2CC[C@H]21:

conformer	shape	ΔE (eV)
1	H13-N1-S2-O3 123°; N1-S2-C5-C6 63°	0.000
2	H13-N1-S2-O3 134°; N1-S2-C5-C6 -59°	0.018
3	H13-N1-S2-O3 3°; N1-S2-C5-C6 178°	0.021
4	H13-N1-S2-O3 -8°; N1-S2-C5-C6 67°	0.138
5	H13-N1-S2-O3 -123°; N1-S2-C5-C6 -67°	0.141